Computed positions (Å), relaxed molecules. Atoms in the order of the SMILES, hydrogens last

# N[C@@H](O)C(=O)Cc1ccncc1

Bonds of each atom but hydrogen, with their lengths:
N1: C2 1.443, H13 1.013, H14 1.012
C2: N1 1.443, O3 1.401, C4 1.531, H15 1.094
O3: C2 1.401, H16 0.968
C4: C2 1.531, O5 1.213, C6 1.511
O5: C4 1.213
C6: C4 1.511, C7 1.506, H17 1.088, H18 1.089
C7: C6 1.506, C8 1.392, C12 1.391
C8: C7 1.392, C9 1.389, H19 1.082
C9: C8 1.389, N10 1.335, H20 1.083
N10: C9 1.335, C11 1.336
C11: N10 1.336, C12 1.390, H21 1.081
C12: C7 1.391, C11 1.390, H22 1.080

22
N[C@@H](O)C(=O)Cc1ccncc1
N 0.822 0.543 2.374
C -0.251 -0.322 1.946
O -0.920 -0.973 2.991
C -1.253 0.501 1.132
O -2.423 0.499 1.451
C -0.736 1.290 -0.049
C -0.042 0.399 -1.046
C -0.778 -0.401 -1.915
C -0.106 -1.232 -2.802
N 1.224 -1.317 -2.877
C 1.923 -0.546 -2.040
C 1.345 0.316 -1.116
H 0.484 1.161 3.102
H 1.557 -0.016 2.787
H 0.187 -1.068 1.277
H -1.849 -0.711 2.920
H -1.590 1.790 -0.502
H -0.035 2.034 0.326
H -1.860 -0.377 -1.906
H -0.662 -1.860 -3.487
H 2.999 -0.622 -2.112
H 1.963 0.906 -0.455

# C[C@@](N)(C#N)c1ccc(F)cc1

Bonds of each atom but hydrogen, with their lengths:
C1: C2 1.531, H13 1.089, H14 1.088, H15 1.088
C2: C1 1.531, N3 1.460, C4 1.484, C6 1.524
N3: C2 1.460, H16 1.013, H17 1.011
C4: C2 1.484, N5 1.158
N5: C4 1.158
C6: C2 1.524, C7 1.394, C12 1.393
C7: C6 1.394, C8 1.389, H18 1.080
C8: C7 1.389, C9 1.384, H19 1.080
C9: C8 1.384, F10 1.342, C11 1.381
F10: C9 1.342
C11: C9 1.381, C12 1.391, H20 1.080
C12: C6 1.393, C11 1.391, H21 1.081

21
C[C@@](N)(C#N)c1ccc(F)cc1
C -0.171 0.153 2.286
C -0.032 -0.815 1.108
N 1.220 -1.550 1.266
C -1.197 -1.734 1.130
N -2.086 -2.474 1.179
C -0.010 -0.042 -0.205
C 1.182 0.547 -0.624
C 1.223 1.316 -1.780
C 0.056 1.488 -2.503
F 0.091 2.229 -3.621
C -1.141 0.919 -2.115
C -1.167 0.149 -0.957
H -0.180 -0.392 3.229
H -1.094 0.722 2.200
H 0.676 0.836 2.273
H 1.325 -2.230 0.523
H 1.214 -2.057 2.141
H 2.080 0.393 -0.044
H 2.138 1.777 -2.122
H -2.028 1.073 -2.711
H -2.096 -0.310 -0.650